**Conformers of COc1ncnc(C(F)(F)F)n1, computed (isolated molecules, atoms numbered as in the SMILES, hydrogens last, ±0.4 kJ/mol)**

| conformer | shape | relative energy (kJ/mol) |
| --- | --- | --- |
| 1 | C1-O2-C3-N4 -180°; N6-C7-C8-F9 -82° | 0.0 |
| 2 | C1-O2-C3-N4 0°; N6-C7-C8-F9 -92° | 1.3 |